Geometry, computed (isolated molecules, Å, at the energy minimum)

24
C6H10BN3O4
H -1.244 0.697 -3.046
H 1.450 -3.059 0.509
H -1.018 -1.217 -0.845
H -1.683 -1.009 0.771
C -0.658 1.511 1.345
N -1.563 1.854 0.514
H -0.696 -2.421 0.400
H 1.913 1.959 1.954
H -3.970 2.438 -2.157
C 2.530 -0.068 1.270
O -2.085 1.147 -2.957
H 3.260 -2.648 -1.200
O -3.416 2.310 -1.385
C 0.418 -0.636 0.638
C 1.711 0.988 1.540
H -0.728 1.979 2.318
H 3.588 -0.124 1.452
N 0.427 0.653 1.141
N 2.183 -2.379 0.345
C -0.813 -1.354 0.215
C 1.714 -1.095 0.716
O 2.332 -2.423 -1.102
O -1.345 1.294 -0.745
B -2.305 1.605 -1.692
SMILES: Cc1c(NO)ccn1/C=N\OB(O)O

15
C5H5BBrNO2
H -1.598 0.186 -1.244
B 0.221 1.824 -0.169
H -0.301 -3.539 0.430
C 0.112 0.263 0.035
C -0.215 -2.470 0.295
C 0.925 -0.580 0.804
O 1.142 2.652 0.378
H -1.903 -2.283 -1.016
H -0.609 3.316 -1.071
O -0.726 2.367 -0.987
Br 2.410 0.117 1.792
C -0.929 -0.399 -0.630
N 0.794 -1.882 0.947
C -1.101 -1.769 -0.506
H 1.776 2.198 0.942
SMILES: OB(O)c1cccnc1Br

24
C10H11ClN2
C -0.515 -0.097 -0.834
H -0.814 -1.758 0.478
H 2.148 -0.095 2.168
C 1.153 -0.219 1.728
C 1.712 -2.508 1.071
H -2.613 2.527 -0.278
N 2.036 -3.529 1.508
H 0.446 -1.497 3.156
H 0.764 -0.273 -2.551
H -0.009 0.046 3.383
Cl -1.806 3.823 -2.668
H -1.895 0.374 0.734
H 0.060 1.878 -3.550
C -1.310 2.321 -1.964
N 0.138 -0.660 2.676
H 2.029 -0.840 -0.122
C -1.872 1.910 -0.763
H 0.848 0.744 1.321
C 1.261 -1.207 0.562
C -0.359 1.545 -2.613
C -1.469 0.702 -0.205
C 0.031 0.340 -2.041
C -0.059 -1.386 -0.212
H 0.093 -2.141 -0.983
SMILES: N#C[C@H](CN)Cc1ccc(Cl)cc1

42
C15H22N2O2Si
C -2.940 -1.280 -4.419
H -0.934 0.563 -0.850
H -4.961 -2.785 -1.308
H -4.686 -4.102 -4.594
H -3.964 -4.982 -3.248
C 0.530 1.194 0.575
C -0.512 -2.131 -0.865
H 4.775 5.223 3.076
C -4.707 -2.015 -2.037
C 1.892 -0.565 1.553
H 2.951 1.296 2.852
C 2.986 -1.018 2.478
C 2.221 3.072 2.239
H 1.455 -2.537 0.865
H -2.123 -1.599 -5.066
C 3.168 3.700 3.201
N 2.277 1.701 2.229
H -3.802 -1.056 -5.049
C 3.753 5.030 2.790
C 1.552 0.793 1.441
H -5.611 -1.770 -2.597
O 1.479 3.734 1.538
C 0.174 -1.104 -0.085
C 1.194 -1.488 0.784
H 2.760 -0.781 3.521
H 0.287 2.240 0.498
N -1.506 -1.840 -1.614
C 2.712 4.983 3.853
H 3.117 -2.096 2.411
H 3.943 -0.555 2.228
H 3.010 5.143 4.877
Si -3.356 -2.592 -3.173
H -2.636 -0.360 -3.919
C -3.784 -4.203 -3.989
H -0.168 -3.161 -0.802
H 1.720 5.311 3.583
H 3.448 5.388 1.819
O -1.990 -2.981 -2.271
H 3.794 3.040 3.786
H -4.394 -1.124 -1.493
H -2.977 -4.537 -4.642
C -0.148 0.251 -0.177
SMILES: Cc1cc(/C=N/O[Si](C)(C)C)ccc1NC(=O)C1CC1

35
C15H17NO2
C -3.025 -1.614 0.382
H -1.018 0.532 -1.638
C -2.464 1.477 -0.347
C 2.801 0.385 0.641
H 0.963 -1.550 0.813
H -2.569 1.687 0.721
H 3.021 -1.597 -0.185
C -0.766 -0.360 0.305
C 0.718 -0.673 0.207
H -0.965 -0.080 1.346
H 6.669 0.480 0.647
C -3.602 0.635 -0.814
N -4.916 -1.193 -1.092
H 0.992 -0.884 -0.833
H 2.890 2.353 1.463
C 5.590 0.454 0.645
C -3.846 -0.733 -0.494
C -4.624 0.934 -1.650
H -0.331 1.596 -0.419
H 5.470 -1.521 -0.175
H -3.443 -2.619 0.334
O -5.426 -0.128 -1.831
H -1.078 -2.465 0.533
C 3.521 -0.713 0.177
H 5.368 2.427 1.470
C -1.546 -1.640 -0.009
H -4.904 1.830 -2.177
H -3.113 -1.276 1.418
C 4.857 1.547 1.107
C 4.916 -0.666 0.185
C -1.096 0.838 -0.590
H -2.505 2.440 -0.856
H -1.456 -1.872 -1.074
C 3.473 1.516 1.107
O 1.442 0.450 0.681
SMILES: c1ccc(OC[C@H]2CCc3conc3CC2)cc1

34
C15H16BrNO
Br -1.192 3.913 1.815
C -1.712 0.475 -0.611
H -0.447 -0.519 4.565
H 1.858 -0.416 -5.005
H 2.893 -1.691 3.936
C -0.613 0.803 2.888
C 1.224 0.796 1.355
O -0.760 0.823 -1.605
H -0.043 2.617 0.060
H -1.310 -0.316 0.028
H -2.434 2.487 -0.445
C 0.024 -0.154 3.661
H 1.695 1.156 0.449
H -2.720 1.482 0.974
H -1.572 1.191 3.207
C -0.259 -2.413 -3.287
H 2.836 -0.543 1.816
H 1.623 -1.670 5.007
H -0.610 -3.435 -3.244
C -0.327 -0.167 -2.433
C 1.124 -0.720 -4.273
H 0.950 1.244 -3.403
C 0.684 -2.043 -4.232
H -2.631 0.115 -1.082
C 1.869 -0.166 2.123
C -0.722 2.271 0.832
C -0.022 1.294 1.723
C 0.624 0.214 -3.382
C -1.993 1.725 0.197
H 1.074 -2.769 -4.929
N 1.892 -1.654 4.038
H -1.506 -1.798 -1.655
C -0.772 -1.484 -2.381
C 1.277 -0.650 3.288
SMILES: Nc1ccc([C@H](Br)CCOc2ccccc2)cc1